Bond dissociation enthalpy by substituent, computed (isolated molecules, 298.15 K, ±2 kJ/mol)

| substituent | molecule | product | bond dissociation enthalpy (kJ/mol) |
| --- | --- | --- | --- |
| propynyl | CC#CC(CC(C)C)OC(C)=O | CC#C[CH]CC(C)C + CC([O])=O | 319 |
| isopropenyl | C=C(C)C(CC(C)C)OC(C)=O | C=C(C)[CH]CC(C)C + CC([O])=O | 322 |
| 4-pyridyl | CC(=O)OC(CC(C)C)c1ccncc1 | CC([O])=O + CC(C)C[CH]c1ccncc1 | 326 |
| methylthio | CSC(CC(C)C)OC(C)=O | CS[CH]CC(C)C + CC([O])=O | 349 |
| isopropyl | CC(=O)OC(CC(C)C)C(C)C | CC([O])=O + CC(C)[CH]CC(C)C | 378 |

| substituent | molecule | product | bond dissociation enthalpy (kJ/mol) |
| --- | --- | --- | --- |
| hydroxymethyl | CP(C)(=O)c1ccc(CO)cc1 | CP(C)(=O)c1c[c]c(CO)cc1 + [H] | 471 |
| H | CP(C)(=O)c1ccccc1 | CP(C)(=O)c1c[c]ccc1 + [H] | 471 |
| vinyl | C=Cc1ccc(P(C)(C)=O)cc1 | C=Cc1[c]cc(P(C)(C)=O)cc1 + [H] | 473 |
| ethynyl | C#Cc1ccc(P(C)(C)=O)cc1 | C#Cc1[c]cc(P(C)(C)=O)cc1 + [H] | 477 |
| cyano | CP(C)(=O)c1ccc(C#N)cc1 | CP(C)(=O)c1c[c]c(C#N)cc1 + [H] | 479 |